Conformers of OB(O)/N=C\C=C/c1ccccc1 (calculated, gas phase, atoms numbered as in the SMILES, hydrogens last, machine-learned potential, ±0.1 kcal/mol):

conformer: shape, relative energy (kcal/mol)
- 1: H14-O1-B2-O3 -176°; O1-B2-O3-H15 4°; O1-B2-N4-C5 111°; N4-C5-C6-C7 -171°; C6-C7-C8-C9 -143°, 0.00
- 2: H14-O1-B2-O3 -4°; O1-B2-O3-H15 177°; O1-B2-N4-C5 79°; N4-C5-C6-C7 -175°; C6-C7-C8-C9 -141°, 0.01
- 3: H14-O1-B2-O3 -177°; O1-B2-O3-H15 179°; O1-B2-N4-C5 93°; N4-C5-C6-C7 173°; C6-C7-C8-C9 -39°, 0.96